**Reaction enthalpies from bond strengths (calculated, isolated molecules, 298.15 K, bond dissociation enthalpies in kcal/mol, ±0.5 kcal/mol)**

Cc1cnsn1 + CCl → C + ClCc1cnsn1; broken H-C in Cc1cnsn1 91.5, C-Cl in CCl 83.6; formed H-C in C 104.7, C-Cl in ClCc1cnsn1 71.4; ΔH 175.1 - 176.1 = -1.0 kcal/mol